Computed electron affinities of radicals (gas phase, 298.15 K, ±0.5 kcal/mol)

radical	anion	electron affinity (kcal/mol)
[CH2]C(=O)c1coc(C(F)(F)F)n1	[CH2-]C(=O)c1coc(C(F)(F)F)n1	55.3
[O]C(=O)CCOC(=O)O	O=C([O-])CCOC(=O)O	85.9
O=C(O)[CH]COC(=O)O	O=C(O)[CH-]COC(=O)O	56.9
[O]C(=O)OCCC(=O)O	O=C(O)CCOC(=O)[O-]	103.0
CN(C)[CH]C(=O)OCC(N)=O	CN(C)[CH-]C(=O)OCC(N)=O	38.6
CN(C)CC(=O)O[CH]C(N)=O	CN(C)CC(=O)O[CH-]C(N)=O	38.3
CN(C)CC(=O)OCC([NH])=O	CN(C)CC(=O)OCC([NH-])=O	71.4
[C]#CC1CCC(=O)CC1	[C-]#CC1CCC(=O)CC1	75.7
C#CC1C[CH]C(=O)CC1	C#CC1C[CH-]C(=O)CC1	41.3